Electron affinities of radicals, computed (isolated molecules, 298.15 K, ±2 kJ/mol)

| radical | anion | electron affinity (kJ/mol) |
| --- | --- | --- |
| [CH2]C(=O)c1cc(C2CC2)ccn1 | [CH2-]C(=O)c1cc(C2CC2)ccn1 | 193.0 |
| [CH2]C(=O)c1ccc2cccc(Cl)c2c1 | [CH2-]C(=O)c1ccc2cccc(Cl)c2c1 | 216.1 |
| COc1ccc2nc(C[O])[nH]c2c1 | COc1ccc2nc(C[O-])[nH]c2c1 | 263.4 |
| COc1ccc2c(c1)[N]C(CO)=N2 | COc1ccc2nc(CO)[n-]c2c1 | 302.5 |